# Electron affinities of radicals, computed (gas phase, 298.15 K, ±0.5 kcal/mol)

radical: anion | electron affinity (kcal/mol)
N#CCC(=O)[CH]CC(=O)O: N#CCC(=O)[CH-]CC(=O)O | 59.7
N#CCC(=O)C[CH]C(=O)O: N#CCC(=O)C[CH-]C(=O)O | 61.0
N#C[CH]C(=O)CCC(=O)O: N#C[CH-]C(=O)CCC(=O)O | 69.4
Cc1cccc([N]C(=O)CC=O)c1: Cc1cccc([N-]C(=O)CC=O)c1 | 69.9
Cc1cccc(NC(=O)[CH]C=O)c1: Cc1cccc(NC(=O)[CH-]C=O)c1 | 73.1
N#CCC(=O)CCC([O])=O: N#CCC(=O)CCC(=O)[O-] | 93.6